## Computed conformers of O=C(OCc1ccccc1)[C@H](O)Cl (isolated molecules, atoms numbered as in the SMILES, hydrogens last, from a machine-learned potential, ±0.1 kcal/mol)

| conformer | shape | energy above the lowest (kcal/mol) |
| --- | --- | --- |
| 1 | O1-C2-O3-C4 6°; C2-O3-C4-C5 84°; O3-C4-C5-C6 83°; O1-C2-C11-O12 23°; C2-C11-O12-H22 -30°; hydrogen bond O12-H···O1 2.16 Å | 0.00 |
| 2 | O1-C2-O3-C4 2°; C2-O3-C4-C5 -89°; O3-C4-C5-C6 -86°; O1-C2-C11-O12 21°; C2-C11-O12-H22 -28°; hydrogen bond O12-H···O1 2.14 Å | 0.12 |
| 3 | O1-C2-O3-C4 5°; C2-O3-C4-C5 175°; O3-C4-C5-C6 -63°; O1-C2-C11-O12 21°; C2-C11-O12-H22 -29°; hydrogen bond O12-H···O1 2.15 Å | 0.57 |
| 4 | O1-C2-O3-C4 4°; C2-O3-C4-C5 175°; O3-C4-C5-C6 105°; O1-C2-C11-O12 21°; C2-C11-O12-H22 -29°; hydrogen bond O12-H···O1 2.15 Å | 0.58 |